## Conformers, calculated (gas phase, atoms numbered as in the SMILES, hydrogens last, machine-learned potential, ±0.1 kcal/mol)

### CC/C=C/C(=O)Cc1ccc([N+](=O)[O-])cc1

{"conformer": "1", "shape": "C1-C2-C3-C4 117°; C3-C4-C5-O6 177°; C4-C5-C7-C8 80°; C5-C7-C8-C9 53°; C10-C11-N12-O13 0°", "energy_above_the_lowest_kcal_per_mol": 0.00}
{"conformer": "2", "shape": "C1-C2-C3-C4 118°; C3-C4-C5-O6 177°; C4-C5-C7-C8 76°; C5-C7-C8-C9 -129°; C10-C11-N12-O13 2°", "energy_above_the_lowest_kcal_per_mol": 0.01}
{"conformer": "3", "shape": "C1-C2-C3-C4 -1°; C3-C4-C5-O6 -178°; C4-C5-C7-C8 -79°; C5-C7-C8-C9 127°; C10-C11-N12-O13 -1°", "energy_above_the_lowest_kcal_per_mol": 0.04}
{"conformer": "4", "shape": "C1-C2-C3-C4 -1°; C3-C4-C5-O6 176°; C4-C5-C7-C8 82°; C5-C7-C8-C9 53°; C10-C11-N12-O13 1°", "energy_above_the_lowest_kcal_per_mol": 0.06}
{"conformer": "5", "shape": "C1-C2-C3-C4 -119°; C3-C4-C5-O6 -3°; C4-C5-C7-C8 71°; C5-C7-C8-C9 62°; C10-C11-N12-O13 -1°", "energy_above_the_lowest_kcal_per_mol": 0.37}

### CC/C=C\C(=O)Cc1ccc([N+](=O)[O-])cc1

{"conformer": "1", "shape": "C1-C2-C3-C4 92°; C3-C4-C5-O6 -15°; C4-C5-C7-C8 73°; C5-C7-C8-C9 -114°; C10-C11-N12-O13 -180°", "energy_above_the_lowest_kcal_per_mol": 0.00}
{"conformer": "2", "shape": "C1-C2-C3-C4 -94°; C3-C4-C5-O6 15°; C4-C5-C7-C8 64°; C5-C7-C8-C9 60°; C10-C11-N12-O13 0°", "energy_above_the_lowest_kcal_per_mol": 0.13}
{"conformer": "3", "shape": "C1-C2-C3-C4 -150°; C3-C4-C5-O6 -14°; C4-C5-C7-C8 73°; C5-C7-C8-C9 62°; C10-C11-N12-O13 179°", "energy_above_the_lowest_kcal_per_mol": 0.34}

### COC(C[S@@](C)=O)(OC)[C@@H]1CO1

{"conformer": "1", "shape": "C1-O2-C3-C4 58°; O2-C3-C4-S5 -167°; C3-C4-S5-C6 -171°; O2-C3-O8-C9 -62°; O2-C3-C10-C11 13°", "energy_above_the_lowest_kcal_per_mol": 0.00}
{"conformer": "2", "shape": "C1-O2-C3-C4 -59°; O2-C3-C4-S5 87°; C3-C4-S5-C6 89°; O2-C3-O8-C9 58°; O2-C3-C10-C11 32°", "energy_above_the_lowest_kcal_per_mol": 0.63}
{"conformer": "3", "shape": "C1-O2-C3-C4 165°; O2-C3-C4-S5 -37°; C3-C4-S5-C6 92°; O2-C3-O8-C9 68°; O2-C3-C10-C11 -1°", "energy_above_the_lowest_kcal_per_mol": 1.81}
{"conformer": "4", "shape": "C1-O2-C3-C4 175°; O2-C3-C4-S5 -72°; C3-C4-S5-C6 -95°; O2-C3-O8-C9 -60°; O2-C3-C10-C11 -111°", "energy_above_the_lowest_kcal_per_mol": 2.33}
{"conformer": "5", "shape": "C1-O2-C3-C4 57°; O2-C3-C4-S5 -92°; C3-C4-S5-C6 159°; O2-C3-O8-C9 -58°; O2-C3-C10-C11 9°", "energy_above_the_lowest_kcal_per_mol": 2.46}

### COC(C[S@@](C)=O)(OC)[C@H]1CO1

{"conformer": "1", "shape": "C1-O2-C3-C4 176°; O2-C3-C4-S5 173°; C3-C4-S5-C6 165°; O2-C3-O8-C9 -57°; O2-C3-C10-C11 -151°", "energy_above_the_lowest_kcal_per_mol": 0.00}
{"conformer": "2", "shape": "C1-O2-C3-C4 -57°; O2-C3-C4-S5 88°; C3-C4-S5-C6 91°; O2-C3-O8-C9 60°; O2-C3-C10-C11 102°", "energy_above_the_lowest_kcal_per_mol": 1.11}
{"conformer": "3", "shape": "C1-O2-C3-C4 -58°; O2-C3-C4-S5 178°; C3-C4-S5-C6 -78°; O2-C3-O8-C9 62°; O2-C3-C10-C11 -11°", "energy_above_the_lowest_kcal_per_mol": 1.70}
{"conformer": "4", "shape": "C1-O2-C3-C4 174°; O2-C3-C4-S5 -175°; C3-C4-S5-C6 -61°; O2-C3-O8-C9 -47°; O2-C3-C10-C11 -146°", "energy_above_the_lowest_kcal_per_mol": 1.77}
{"conformer": "5", "shape": "C1-O2-C3-C4 145°; O2-C3-C4-S5 -48°; C3-C4-S5-C6 -172°; O2-C3-O8-C9 42°; O2-C3-C10-C11 -154°", "energy_above_the_lowest_kcal_per_mol": 2.10}

### NN(CCO)[C@@H]1[C@@]2(O)CCSCN[C@]12Cl

{"conformer": "1", "shape": "H16-N1-N2-C3 82°; N1-N2-C3-C4 167°; N2-C3-C4-O5 -52°; C3-C4-O5-H22 27°; N1-N2-C6-C7 -68°; hydrogen bond N1-H···O8 2.25 Å", "energy_above_the_lowest_kcal_per_mol": 0.00}
{"conformer": "2", "shape": "H16-N1-N2-C3 -166°; N1-N2-C3-C4 168°; N2-C3-C4-O5 -53°; C3-C4-O5-H22 24°; N1-N2-C6-C7 -70°; hydrogen bond N1-H···O8 2.29 Å; hydrogen bond O8-H···N13 2.14 Å", "energy_above_the_lowest_kcal_per_mol": 1.11}
{"conformer": "3", "shape": "H16-N1-N2-C3 -162°; N1-N2-C3-C4 68°; N2-C3-C4-O5 54°; C3-C4-O5-H22 -50°; N1-N2-C6-C7 -78°", "energy_above_the_lowest_kcal_per_mol": 1.78}
{"conformer": "4", "shape": "H16-N1-N2-C3 -161°; N1-N2-C3-C4 83°; N2-C3-C4-O5 59°; C3-C4-O5-H22 -49°; N1-N2-C6-C7 -77°; hydrogen bond O8-H···N13 2.15 Å", "energy_above_the_lowest_kcal_per_mol": 2.10}
{"conformer": "5", "shape": "H16-N1-N2-C3 -165°; N1-N2-C3-C4 65°; N2-C3-C4-O5 -73°; C3-C4-O5-H22 47°; N1-N2-C6-C7 -75°; hydrogen bond O8-H···N13 2.18 Å", "energy_above_the_lowest_kcal_per_mol": 2.11}

### NN(CCO)[C@@H]1[C@]2(Cl)NCSCC[C@]12O

{"conformer": "1", "shape": "H16-N1-N2-C3 -162°; N1-N2-C3-C4 75°; N2-C3-C4-O5 72°; C3-C4-O5-H22 -166°; N1-N2-C6-C7 -87°", "energy_above_the_lowest_kcal_per_mol": 0.00}
{"conformer": "2", "shape": "H16-N1-N2-C3 163°; N1-N2-C3-C4 -66°; N2-C3-C4-O5 73°; C3-C4-O5-H22 -46°; N1-N2-C6-C7 151°", "energy_above_the_lowest_kcal_per_mol": 0.31}
{"conformer": "3", "shape": "H16-N1-N2-C3 -158°; N1-N2-C3-C4 -52°; N2-C3-C4-O5 -57°; C3-C4-O5-H22 -62°; N1-N2-C6-C7 -88°", "energy_above_the_lowest_kcal_per_mol": 0.73}
{"conformer": "4", "shape": "H16-N1-N2-C3 -81°; N1-N2-C3-C4 75°; N2-C3-C4-O5 57°; C3-C4-O5-H22 -41°; N1-N2-C6-C7 -89°", "energy_above_the_lowest_kcal_per_mol": 1.04}
{"conformer": "5", "shape": "H16-N1-N2-C3 159°; N1-N2-C3-C4 -71°; N2-C3-C4-O5 -177°; C3-C4-O5-H22 -173°; N1-N2-C6-C7 155°", "energy_above_the_lowest_kcal_per_mol": 1.84}